## Proton affinities, computed (isolated molecules, 298.15 K, machine-learned potential, ±0.02 eV)

### CC(C)c1ccc(O)cc1

| ion formed | atom | proton affinity (eV) |
| --- | --- | --- |
| CC(C)c1ccc([OH2+])cc1 | O | 7.852 |

### COc1ccc(CPC(C)=O)cc1

| ion formed | atom | proton affinity (eV) |
| --- | --- | --- |
| COc1ccc(C[PH2+]C(C)=O)cc1 | P | 9.148 |
| COc1ccc(CPC(C)=[OH+])cc1 | O | 9.050 |
| C[OH+]c1ccc(CPC(C)=O)cc1 | O | 8.251 |

### CC1(C#CC2CCCCCCC2)CCCc2ocnc2C1

| ion formed | atom | proton affinity (eV) |
| --- | --- | --- |
| CC1(C#CC2CCCCCCC2)CCCc2oc[nH+]c2C1 | N | 9.803 |